## Bond strengths of CCn1ncc(N(C)COC2CCCCC2C#Cn2cnnc2)n1, calculated (isolated molecules, 298.15 K, ±0.8 kcal/mol)

bond: radicals formed | bond dissociation enthalpy (kcal/mol)
C-C: CCn1ncc(N(C)COC2[CH]CCCC2)n1 + [C]#Cn1cnnc1 | 123.9
C-H: CCn1ncc(N(C)COC2CCCCC2C#Cn2[c]nnc2)n1 + hydrogen atom ([H]) | 119.5
C-H: CCn1n[c]c(N(C)COC2CCCCC2C#Cn2cnnc2)n1 + hydrogen atom ([H]) | 119.3
C-N: [C]#CC1CCCCC1OCN(C)c1cnn(CC)n1 + C1=NN=C[N]1 | 116.6
C-N: CCn1n[c]cn1 + C[N]COC1CCCCC1C#Cn1cnnc1 | 107.4
C-H: [CH2]Cn1ncc(N(C)COC2CCCCC2C#Cn2cnnc2)n1 + hydrogen atom ([H]) | 103.1
C-H: CCn1ncc(N(C)COC2[CH]CCCC2C#Cn2cnnc2)n1 + hydrogen atom ([H]) | 100.3
C-H: CCn1ncc(N(C)COC2CCC[CH]C2C#Cn2cnnc2)n1 + hydrogen atom ([H]) | 99.8
C-H: CCn1ncc(N(C)COC2CC[CH]CC2C#Cn2cnnc2)n1 + hydrogen atom ([H]) | 99.2
C-H: CCn1ncc(N(C)COC2C[CH]CCC2C#Cn2cnnc2)n1 + hydrogen atom ([H]) | 99.2
C-H: CCn1ncc(N(C)CO[C]2CCCCC2C#Cn2cnnc2)n1 + hydrogen atom ([H]) | 97.2
C-H: CCn1ncc(N(C)[CH]OC2CCCCC2C#Cn2cnnc2)n1 + hydrogen atom ([H]) | 93.3
C-H: [CH2]N(COC1CCCCC1C#Cn1cnnc1)c1cnn(CC)n1 + hydrogen atom ([H]) | 92.9
C-H: C[CH]n1ncc(N(C)COC2CCCCC2C#Cn2cnnc2)n1 + hydrogen atom ([H]) | 91.7
C-O: CCn1ncc(N(C)C[O])n1 + C(#Cn1cnnc1)C1[CH]CCCC1 | 91.5
C-H: CCn1ncc(N(C)COC2CCCC[C]2C#Cn2cnnc2)n1 + hydrogen atom ([H]) | 87.8
C-O: [CH2]N(C)c1cnn(CC)n1 + [O]C1CCCCC1C#Cn1cnnc1 | 85.5
C-C: methyl radical ([CH3]) + [CH2]n1ncc(N(C)COC2CCCCC2C#Cn2cnnc2)n1 | 82.9
C-N: ethyl radical ([CH2]C) + CN(COC1CCCCC1C#Cn1cnnc1)C1=N[N]N=C1 | 79.5
C-N: CCn1ncc([N]C)n1 + [CH2]OC1CCCCC1C#Cn1cnnc1 | 75.9
C-N: CCn1ncc([N]COC2CCCCC2C#Cn2cnnc2)n1 + methyl radical ([CH3]) | 75.2